Tautomers, calculated (gas phase, 298.15 K, ±0.17 to 0.4 kcal/mol)

tautomer A: tautomer B | ΔH (A to B) (kcal/mol) | ΔG (A to B) (kcal/mol) | B at equilibrium (%)
CC(C)C=N: CC(C)=CN | 0.8 | 0.2 | 40
CC=N: C=CN | 2.6 | 2.7 | <1
COCC=N: COC=CN | -0.2 | -0.5 | 72
Cc1ccc(C=N)cc1: C=c1ccc(=CN)cc1 | 20.2 | 20.9 | <1
N=CC1CCC1: NC=C1CCC1 | 3.2 | 2.7 | 1
N=CCC(=O)O: NC=CC(=O)O | -8.5 | -8.4 | >99
N=CCC(=O)O: N=CC=C(O)O | 6.3 | 7.3 | <1
N=CCCO: NC=CCO | 3.4 | 3.0 | <1
N=CCCl: NC=CCl | -1.3 | -1.3 | 90